Reaction enthalpies from bond strengths, calculated (gas phase, 298.15 K, bond dissociation enthalpies in kJ/mol, machine-learned potential, ±2 kJ/mol)

CSN1CCOC(O)C1 + hydrogen chloride (Cl) → CSN1CC(O)OC(Cl)C1 + hydrogen ([H][H])
Broken: C-H in CSN1CCOC(O)C1 405, Cl-H in hydrogen chloride (Cl) 431
Formed: C-Cl in CSN1CC(O)OC(Cl)C1 346, H-H in hydrogen ([H][H]) 435
ΔH = 836 - 781 = 55 kJ/mol